A relaxed molecule, calculated positions (Å). Atoms in the order of the SMILES, hydrogens last

Positions:
N1 1.382 0.225 -1.408
C2 0.732 -0.355 -0.259
C3 -0.552 0.330 0.163
O4 -1.016 1.302 -0.365
C5 -1.249 -0.324 1.376
O6 -0.825 -1.295 1.915
Cl7 -2.715 0.488 1.883
H8 1.555 1.209 -1.251
H9 0.776 0.175 -2.216
H10 1.404 -0.348 0.601
H11 0.508 -1.408 -0.439

Bonds of each atom but hydrogen, with their lengths:
N1: C2 1.442, H8 1.011, H9 1.011
C2: N1 1.442, C3 1.515, H10 1.091, H11 1.092
C3: C2 1.515, O4 1.200, C5 1.544
O4: C3 1.200
C5: C3 1.544, O6 1.189, Cl7 1.751
O6: C5 1.189
Cl7: C5 1.751

Double bonds: C3=O4, C5=O6

SMILES: NCC(=O)C(=O)Cl